Molecules relaxed and distorted: calculated positions (Å); atoms in the order of the SMILES, hydrogens last

# CC(=O)NCC(O)(O)[S@@](C)=O

241.5 kcal/mol higher:
| atom | x (Å) | y (Å) | z (Å) |
| --- | --- | --- | --- |
| C1 | -1.802 | -2.591 | 1.633 |
| C2 | -0.802 | -1.446 | 1.467 |
| O3 | -1.059 | -0.563 | 2.359 |
| N4 | 0.338 | -1.248 | 0.757 |
| C5 | 0.938 | -0.325 | 0.663 |
| C6 | 0.572 | 0.933 | -0.009 |
| O7 | 1.613 | 2.030 | -0.098 |
| O8 | -0.391 | 1.357 | 0.305 |
| S9 | 0.528 | 0.464 | -1.974 |
| C10 | -0.410 | 2.200 | -2.445 |
| O11 | 1.855 | 0.716 | -2.465 |
| H12 | -2.579 | -2.195 | 1.113 |
| H13 | -1.275 | -3.436 | 1.076 |
| H14 | -1.888 | -2.845 | 2.545 |
| H15 | 0.432 | -2.006 | 0.118 |
| H16 | 2.191 | -0.569 | 0.149 |
| H17 | 1.324 | 0.199 | 1.796 |
| H18 | 2.301 | 1.670 | -0.505 |
| H19 | -0.776 | 1.035 | 1.188 |
| H20 | 0.357 | 2.918 | -1.838 |
| H21 | -0.248 | 2.225 | -3.508 |
| H22 | -1.268 | 2.123 | -1.948 |

Relaxed:
| atom | x (Å) | y (Å) | z (Å) |
| --- | --- | --- | --- |
| C1 | -1.646 | -2.636 | 1.516 |
| C2 | -0.829 | -1.375 | 1.521 |
| O3 | -1.132 | -0.412 | 2.221 |
| N4 | 0.244 | -1.342 | 0.703 |
| C5 | 1.168 | -0.227 | 0.693 |
| C6 | 0.673 | 1.006 | -0.062 |
| O7 | 1.665 | 1.975 | -0.053 |
| O8 | -0.509 | 1.511 | 0.412 |
| S9 | 0.456 | 0.525 | -1.859 |
| C10 | -0.328 | 2.048 | -2.373 |
| O11 | 1.872 | 0.581 | -2.351 |
| H12 | -2.612 | -2.417 | 1.064 |
| H13 | -1.171 | -3.449 | 0.972 |
| H14 | -1.822 | -2.937 | 2.545 |
| H15 | 0.438 | -2.140 | 0.126 |
| H16 | 2.100 | -0.552 | 0.238 |
| H17 | 1.370 | 0.090 | 1.717 |
| H18 | 2.254 | 1.756 | -0.799 |
| H19 | -0.774 | 1.008 | 1.206 |
| H20 | 0.283 | 2.882 | -2.038 |
| H21 | -0.375 | 2.010 | -3.458 |
| H22 | -1.324 | 2.095 | -1.941 |

# O=C(/C=C\C(O)O)[C@@H]1CO1

Relaxed:
| atom | x (Å) | y (Å) | z (Å) |
| --- | --- | --- | --- |
| O1 | -0.404 | -1.752 | -0.325 |
| C2 | 0.391 | -0.854 | -0.539 |
| C3 | 0.010 | 0.491 | -1.027 |
| C4 | -1.087 | 1.157 | -0.649 |
| C5 | -2.093 | 0.697 | 0.381 |
| O6 | -2.803 | -0.436 | -0.002 |
| O7 | -1.371 | 0.493 | 1.580 |
| C8 | 1.845 | -1.109 | -0.309 |
| C9 | 2.608 | -0.138 | 0.486 |
| O10 | 2.767 | -0.214 | -0.925 |
| H11 | 0.704 | 0.949 | -1.718 |
| H12 | -1.269 | 2.128 | -1.091 |
| H13 | -2.844 | 1.473 | 0.524 |
| H14 | -2.142 | -1.113 | -0.217 |
| H15 | -1.993 | 0.127 | 2.214 |
| H16 | 2.129 | -2.153 | -0.295 |
| H17 | 3.448 | -0.495 | 1.066 |
| H18 | 2.105 | 0.752 | 0.846 |

30.4 kcal/mol higher:
| atom | x (Å) | y (Å) | z (Å) |
| --- | --- | --- | --- |
| O1 | -0.472 | -1.786 | -0.311 |
| C2 | 0.355 | -0.925 | -0.537 |
| C3 | -0.007 | 0.609 | -1.040 |
| C4 | -1.092 | 1.133 | -0.684 |
| C5 | -2.076 | 0.628 | 0.399 |
| O6 | -2.828 | -0.446 | -0.003 |
| O7 | -1.386 | 0.492 | 1.552 |
| C8 | 1.856 | -1.103 | -0.225 |
| C9 | 2.570 | -0.180 | 0.514 |
| O10 | 2.763 | -0.157 | -0.913 |
| H11 | 0.674 | 0.946 | -1.724 |
| H12 | -1.297 | 2.156 | -1.070 |
| H13 | -2.881 | 1.510 | 0.552 |
| H14 | -2.147 | -1.088 | -0.250 |
| H15 | -1.989 | 0.165 | 2.260 |
| H16 | 2.170 | -2.156 | -0.275 |
| H17 | 3.530 | -0.470 | 1.055 |
| H18 | 2.100 | 0.775 | 0.844 |

# COO[C@@H](C)CCC(N)=O

68.9 kcal/mol higher:
| atom | x (Å) | y (Å) | z (Å) |
| --- | --- | --- | --- |
| C1 | 1.367 | 0.712 | 2.668 |
| O2 | 0.453 | 0.892 | 1.472 |
| O3 | 0.854 | -0.108 | 0.722 |
| C4 | -0.347 | -0.797 | 0.219 |
| C5 | -0.799 | -1.564 | 1.479 |
| C6 | -1.362 | 0.133 | -0.375 |
| C7 | -0.609 | 0.960 | -1.449 |
| C8 | -0.206 | 0.113 | -2.574 |
| N9 | 1.124 | 0.610 | -3.184 |
| O10 | -0.697 | -0.873 | -2.933 |
| H11 | 1.185 | 1.621 | 3.306 |
| H12 | 1.235 | -0.076 | 3.255 |
| H13 | 2.531 | 0.798 | 2.301 |
| H14 | -0.004 | -1.575 | -0.367 |
| H15 | -1.166 | -0.981 | 2.407 |
| H16 | -0.177 | -2.367 | 1.913 |
| H17 | -1.824 | -2.024 | 1.223 |
| H18 | -2.057 | -0.556 | -0.778 |
| H19 | -1.806 | 0.874 | 0.455 |
| H20 | 0.073 | 1.648 | -0.919 |
| H21 | -1.368 | 1.595 | -1.900 |
| H22 | 1.721 | 1.071 | -2.604 |
| H23 | 1.702 | 0.026 | -3.720 |

Relaxed:
| atom | x (Å) | y (Å) | z (Å) |
| --- | --- | --- | --- |
| C1 | 1.412 | 0.768 | 2.645 |
| O2 | 0.561 | 0.931 | 1.530 |
| O3 | 0.919 | -0.151 | 0.621 |
| C4 | -0.294 | -0.834 | 0.286 |
| C5 | -0.879 | -1.562 | 1.478 |
| C6 | -1.298 | 0.095 | -0.381 |
| C7 | -0.669 | 0.956 | -1.465 |
| C8 | -0.082 | 0.108 | -2.575 |
| N9 | 1.107 | 0.541 | -3.076 |
| O10 | -0.654 | -0.872 | -3.017 |
| H11 | 1.188 | 1.611 | 3.295 |
| H12 | 1.209 | -0.169 | 3.163 |
| H13 | 2.459 | 0.803 | 2.341 |
| H14 | 0.071 | -1.552 | -0.452 |
| H15 | -1.176 | -0.851 | 2.247 |
| H16 | -0.154 | -2.258 | 1.897 |
| H17 | -1.761 | -2.122 | 1.173 |
| H18 | -2.083 | -0.523 | -0.818 |
| H19 | -1.753 | 0.736 | 0.374 |
| H20 | 0.089 | 1.609 | -1.034 |
| H21 | -1.432 | 1.588 | -1.921 |
| H22 | 1.659 | 1.199 | -2.560 |
| H23 | 1.565 | -0.046 | -3.748 |